Calculated bond dissociation enthalpy by substituent (isolated molecules, 298.15 K, from a machine-learned potential, ±0.02 eV)

{"substituent": "tert-butyl", "molecule": "CC(C)CC(C)(C)C", "product": "[CH2]C(C)CC(C)(C)C + [H]", "bond_dissociation_enthalpy_ev": 4.383}
{"substituent": "nitro", "molecule": "CC(C)C[N+](=O)[O-]", "product": "[CH2]C(C)C[N+](=O)[O-] + [H]", "bond_dissociation_enthalpy_ev": 4.430}
{"substituent": "dimethylamino", "molecule": "CC(C)CN(C)C", "product": "[CH2]C(C)CN(C)C + [H]", "bond_dissociation_enthalpy_ev": 4.406}
{"substituent": "methoxycarbonyl", "molecule": "COC(=O)CC(C)C", "product": "[CH2]C(C)CC(=O)OC + [H]", "bond_dissociation_enthalpy_ev": 4.417}
{"substituent": "aminomethyl", "molecule": "CC(C)CCN", "product": "[CH2]C(C)CCN + [H]", "bond_dissociation_enthalpy_ev": 4.410}
{"substituent": "carbamoyl", "molecule": "CC(C)CC(N)=O", "product": "[CH2]C(C)CC(N)=O + [H]", "bond_dissociation_enthalpy_ev": 4.420}
{"substituent": "acetyl", "molecule": "CC(=O)CC(C)C", "product": "[CH2]C(C)CC(C)=O + [H]", "bond_dissociation_enthalpy_ev": 4.412}
{"substituent": "cyano", "molecule": "CC(C)CC#N", "product": "[CH2]C(C)CC#N + [H]", "bond_dissociation_enthalpy_ev": 4.431}
{"substituent": "methylthio", "molecule": "CSCC(C)C", "product": "[CH2]C(C)CSC + [H]", "bond_dissociation_enthalpy_ev": 4.416}
{"substituent": "benzyl", "molecule": "CC(C)CCc1ccccc1", "product": "[CH2]C(C)CCc1ccccc1 + [H]", "bond_dissociation_enthalpy_ev": 4.402}
{"substituent": "H", "molecule": "CC(C)C (isobutane)", "product": "[CH2]C(C)C + [H]", "bond_dissociation_enthalpy_ev": 4.413}
{"substituent": "chloro", "molecule": "CC(C)CCl", "product": "[CH2]C(C)CCl + [H]", "bond_dissociation_enthalpy_ev": 4.421}
{"substituent": "isopropyl", "molecule": "CC(C)CC(C)C", "product": "[CH2]C(C)CC(C)C + [H]", "bond_dissociation_enthalpy_ev": 4.413}
{"substituent": "hydroxy", "molecule": "CC(C)CO", "product": "[CH2]C(C)CO + [H]", "bond_dissociation_enthalpy_ev": 4.403}
{"substituent": "carboxy", "molecule": "CC(C)CC(=O)O", "product": "[CH2]C(C)CC(=O)O + [H]", "bond_dissociation_enthalpy_ev": 4.425}
{"substituent": "amino", "molecule": "CC(C)CN", "product": "[CH2]C(C)CN + [H]", "bond_dissociation_enthalpy_ev": 4.403}
{"substituent": "ethynyl", "molecule": "C#CCC(C)C", "product": "C#CCC([CH2])C + [H]", "bond_dissociation_enthalpy_ev": 4.419}
{"substituent": "phenyl", "molecule": "CC(C)Cc1ccccc1", "product": "[CH2]C(C)Cc1ccccc1 + [H]", "bond_dissociation_enthalpy_ev": 4.414}
{"substituent": "methyl", "molecule": "CCC(C)C", "product": "[CH2]C(C)CC + [H]", "bond_dissociation_enthalpy_ev": 4.408}
{"substituent": "methoxy", "molecule": "COCC(C)C", "product": "[CH2]C(C)COC + [H]", "bond_dissociation_enthalpy_ev": 4.412}
{"substituent": "fluoro", "molecule": "CC(C)CF", "product": "[CH2]C(C)CF + [H]", "bond_dissociation_enthalpy_ev": 4.410}
{"substituent": "methylsulfonyl", "molecule": "CC(C)CS(C)(=O)=O", "product": "[CH2]C(C)CS(C)(=O)=O + [H]", "bond_dissociation_enthalpy_ev": 4.426}
{"substituent": "cyclopropyl", "molecule": "CC(C)CC1CC1", "product": "[CH2]C(C)CC1CC1 + [H]", "bond_dissociation_enthalpy_ev": 4.415}
{"substituent": "acetoxy", "molecule": "CC(=O)OCC(C)C", "product": "[CH2]C(C)COC(C)=O + [H]", "bond_dissociation_enthalpy_ev": 4.418}
{"substituent": "bromo", "molecule": "CC(C)CBr", "product": "[CH2]C(C)CBr + [H]", "bond_dissociation_enthalpy_ev": 4.416}
{"substituent": "vinyl", "molecule": "C=CCC(C)C", "product": "[CH2]C(C)CC=C + [H]", "bond_dissociation_enthalpy_ev": 4.413}
{"substituent": "acetamido", "molecule": "CC(=O)NCC(C)C", "product": "[CH2]C(C)CNC(C)=O + [H]", "bond_dissociation_enthalpy_ev": 4.412}
{"substituent": "hydroxymethyl", "molecule": "CC(C)CCO", "product": "[CH2]C(C)CCO + [H]", "bond_dissociation_enthalpy_ev": 4.391}
{"substituent": "formyl", "molecule": "CC(C)CC=O", "product": "[CH2]C(C)CC=O + [H]", "bond_dissociation_enthalpy_ev": 4.414}
{"substituent": "trifluoromethyl", "molecule": "CC(C)CC(F)(F)F", "product": "[CH2]C(C)CC(F)(F)F + [H]", "bond_dissociation_enthalpy_ev": 4.428}
{"substituent": "mercapto", "molecule": "CC(C)CS", "product": "[CH2]C(C)CS + [H]", "bond_dissociation_enthalpy_ev": 4.421}

{"substituent": "benzyl", "molecule": "CP(C)COC(=S)CCc1ccccc1", "product": "CP(C)CO[C]=S + [CH2]Cc1ccccc1", "bond_dissociation_enthalpy_ev": 3.975}
{"substituent": "H", "molecule": "CC(=S)OCP(C)C", "product": "[CH3] + CP(C)CO[C]=S", "bond_dissociation_enthalpy_ev": 3.878}
{"substituent": "ethyl", "molecule": "CCCC(=S)OCP(C)C", "product": "[CH2]CC + CP(C)CO[C]=S", "bond_dissociation_enthalpy_ev": 3.867}
{"substituent": "propynyl", "molecule": "CC#CCC(=S)OCP(C)C", "product": "[CH2]C#CC + CP(C)CO[C]=S", "bond_dissociation_enthalpy_ev": 3.295}
{"substituent": "2-furyl", "molecule": "CP(C)COC(=S)Cc1ccco1", "product": "CP(C)CO[C]=S + [CH2]c1ccco1", "bond_dissociation_enthalpy_ev": 3.193}
{"substituent": "oxiranyl", "molecule": "CP(C)COC(=S)CC1CO1", "product": "CP(C)CO[C]=S + [CH2]C1CO1", "bond_dissociation_enthalpy_ev": 3.726}
{"substituent": "chloro", "molecule": "CP(C)COC(=S)CCl", "product": "CP(C)CO[C]=S + [CH2]Cl", "bond_dissociation_enthalpy_ev": 3.667}